Deprotonation enthalpies (computed, isolated molecules, 298.15 K, from a machine-learned potential, ±0.5 kcal/mol)

**CSc1ncc(C(C)=O)cn1**

ion formed: atom; deprotonation enthalpy (kcal/mol)
[CH2-]C(=O)c1cnc(SC)nc1: C; 353.2

**CP(C)C1C=CC(CC(=O)O)C=C1**

CP(C)C1C=CC(CC(=O)[O-])C=C1: O; 340.5
CP(C)C1C=CC([CH-]C(=O)O)C=C1: C; 361.3

**CC(=O)CC(O)P(C)C**

CC(=O)[CH-]C(O)P(C)C: C; 350.9
[CH2-]C(=O)CC(O)P(C)C: C; 352.4
CC(=O)CC([O-])P(C)C: O; 356.1

**CN(C)c1ccc(C2CC2)[nH]1**

CN(C)c1ccc(C2CC2)[n-]1: N; 353.2

**CSc1cccc(S(=O)(=O)NCN(C)C)c1**

CSc1cccc(S(=O)(=O)[N-]CN(C)C)c1: N; 339.1

**CC(=O)NCS(=O)(=O)NCCl**

CC(=O)NCS(=O)(=O)[N-]CCl: N; 326.8
CC(=O)[N-]CS(=O)(=O)NCCl: N; 334.5
CC(=O)N[CH-]S(=O)(=O)NCCl: C; 348.9
[CH2-]C(=O)NCS(=O)(=O)NCCl: C; 350.4

**COC(=O)C(C)(C)CC(C)=O**

[CH2-]C(=O)CC(C)(C)C(=O)OC: C; 361.2
COC(=O)C(C)(C)[CH-]C(C)=O: C; 361.5

**C=CC1C(=O)NC1COC**

C=CC1C(=O)[N-]C1COC: N; 353.9
C=C[C-]1C(=O)NC1COC: C; 355.8

**CSc1cnc(NC(C)=O)cn1**

CSc1cnc([N-]C(C)=O)cn1: N; 344.0
[CH2-]C(=O)Nc1cnc(SC)cn1: C; 360.6

**CC(=O)Oc1ccc(Cc2ccccc2)nn1**

[CH2-]C(=O)Oc1ccc(Cc2ccccc2)nn1: C; 354.5

**c1ccc(-c2ccc3nc(C4CC4)[nH]c3c2)cc1**

c1ccc(-c2ccc3nc(C4CC4)[n-]c3c2)cc1: N; 337.3